Geometry (computed, gas phase, Å, at the energy minimum):

22
C8H9N5
C 0.157 -2.427 0.746
C -0.818 1.249 0.850
C 1.336 -2.422 1.484
C -0.552 -1.246 0.550
N 0.081 1.833 -2.641
H 1.883 -3.341 1.638
C -0.088 -0.048 1.093
C 1.093 -0.053 1.836
H -1.465 -1.246 -0.030
N -1.719 0.781 -1.830
H 0.644 2.282 -0.230
C 1.804 -1.231 2.031
H -0.213 -3.351 0.325
N -1.711 0.601 -3.131
H -0.720 1.899 1.718
H 1.453 0.871 2.272
N -0.651 1.229 -3.573
H -0.407 1.243 -4.548
N -0.320 1.998 -0.303
C -0.626 1.535 -1.554
H 2.715 -1.222 2.612
H -1.877 1.067 0.686

Structure: c1ccc(CNc2nn[nH]n2)cc1

23
C7H14O2
C 2.907 1.701 0.041
H -3.366 -1.058 -1.635
C -3.350 0.261 0.065
H 3.387 -0.343 -0.457
H 2.179 1.838 -0.756
H 2.577 2.284 0.902
H 1.354 0.180 1.760
H -4.404 0.120 0.298
C -2.797 -0.923 -0.715
H 3.787 0.103 1.191
H 1.872 -1.412 1.204
H -2.814 0.388 1.004
C 1.750 -0.371 0.906
O -0.711 -1.258 1.199
H -3.255 1.183 -0.510
O 0.794 -0.307 -0.167
H -2.907 -1.835 -0.130
C -0.420 -0.805 0.121
H -1.157 0.198 -1.596
C -1.331 -0.746 -1.079
H -0.998 -1.535 -1.757
H 3.859 2.109 -0.294
C 3.041 0.230 0.405

Structure: CCCOC(=O)CCC

15
C5H6F2O2
C 1.704 0.703 0.373
H 0.251 -1.150 1.535
O -0.827 0.080 -2.118
F 2.263 1.614 -0.467
C -1.683 -0.841 0.830
F 2.445 -0.434 0.272
H 1.794 1.075 1.392
H -2.154 0.088 -0.772
C 0.199 -0.031 -1.483
H 1.083 -0.515 -1.919
C 0.281 0.437 -0.044
H -0.266 1.383 0.015
H -2.129 -1.534 1.528
O -2.594 -0.285 0.009
C -0.368 -0.590 0.850

Structure: O=C[C@@H](/C=C\O)C(F)F

15
C4H5F3O3
H -1.600 0.133 -1.217
F 1.571 1.826 -0.191
H -0.270 -3.029 1.128
C -0.063 -0.661 0.022
F 1.733 2.365 -2.275
O 0.980 -1.174 -0.265
C -0.378 -2.165 1.777
O 0.140 1.031 -1.704
O -0.861 -1.040 1.028
H -1.125 -2.346 2.540
C 0.887 2.074 -1.310
F 0.139 3.159 -1.063
H 0.583 -1.930 2.225
C -0.713 0.499 -0.706
H -1.022 1.259 0.010

Structure: COC(=O)COC(F)(F)F

20
C6H9NO3S
O 0.953 0.114 -1.339
H -2.696 2.004 -0.241
H 1.165 1.774 -0.160
C 0.729 -1.257 -1.081
C 1.269 0.696 -0.078
S -1.162 1.052 1.178
C 2.017 -1.979 -0.984
H -1.105 1.873 -1.044
H 0.166 -1.665 -1.916
C 0.289 0.046 0.898
H -1.103 -1.429 0.085
H 2.297 0.454 0.203
C -1.837 1.363 -0.426
O -0.702 2.301 1.711
O -2.103 0.254 1.908
C -0.035 -1.314 0.257
H 0.700 -0.043 1.903
N 3.025 -2.533 -0.873
H 0.290 -2.142 0.880
H -2.157 0.431 -0.881

Structure: CS(=O)(=O)[C@@H]1CO[C@@H](C#N)C1

20
C6H9NO3S
H -1.478 -1.197 1.796
H 2.047 -0.786 0.003
H 1.555 0.343 -1.300
C -1.260 -0.923 -0.862
H -0.730 1.201 -1.146
C 2.015 0.250 -0.320
H -2.256 0.941 -0.320
C -1.243 0.566 -0.429
H 0.296 -1.252 1.922
C -0.729 -1.129 -2.214
C -0.524 0.530 0.924
O 1.715 0.988 2.153
S 1.131 1.217 0.864
H -0.997 1.160 1.677
H 3.014 0.681 -0.335
O -0.436 -1.629 0.053
O 1.007 2.550 0.351
H -2.279 -1.318 -0.829
N -0.311 -1.247 -3.285
C -0.537 -0.946 1.296

Structure: CS(=O)(=O)[C@@H]1CO[C@H](C#N)C1